Isomers, computed (isolated molecules, 298.15 K)

C11H16ClNSi (±0.03 eV):

isomer                                 ΔH relative to the lowest isomer listed (eV)
C[Si](C)(C)[C@@H]1N[C@H]1c1ccc(Cl)cc1  0.604
C[Si](C)(C)/C=N/Cc1ccc(Cl)cc1          0.335
C[Si](C)(C)[N@@]1C[C@@H]1c1ccc(Cl)cc1  0.000

C13H18 (±0.01 eV):

isomer                             ΔH relative to the lowest isomer listed (eV)
CC#C[C@H]1C=C[C@@H](C(C)(C)C)C=C1  0.000
CC#C[C@H]1C=C[C@H](C(C)(C)C)C=C1   0.002

C9H7BrO4 (±0.03 eV):

isomer                     ΔH relative to the lowest isomer listed (eV)
O=C(O)c1cccc(C(=O)OCBr)c1  0.000
COC(=O)c1c(Br)cccc1C(=O)O  0.297
O=C(O)COC(=O)c1cccc(Br)c1  0.137

C12H17NS (±0.01 eV):

isomer                          ΔH relative to the lowest isomer listed (eV)
c1snc2c1CC[C@@H]1CCCC[C@@H]1C2  0.143
c1snc2c1CC[C@@H]1CCCC[C@H]1C2   0.000

C6H10N2O2S (±0.009 eV):

isomer                         ΔH relative to the lowest isomer listed (eV)
CC(=O)NC[C@@H](C#N)[S@@](C)=O  0.000
CC(=O)NC[C@@H](C#N)[S@](C)=O   0.002

C11H14O2 (±0.01 eV):

isomer                          ΔH relative to the lowest isomer listed (eV)
CC#C[C@@H]1C=CCC[C@@H]1C(=O)OC  0.002
CC#C[C@@H]1C=CCC[C@H]1C(=O)OC   0.000

C11H11N3O4S (±0.013 eV):

isomer                                          ΔH relative to the lowest isomer listed (eV)
O=C(O)[C@@H]1O[C@H]2COCN(C#Cc3nncs3)C[C@@H]21   0.423
O=C(O)[C@@H]1O[C@@H]2COCN(C#Cc3nncs3)C[C@@H]21  0.000
O=C(O)[C@@H]1O[C@H]2COCN(C#Cc3nncs3)C[C@H]21    0.063
O=C(O)[C@@H]1O[C@@H]2COCN(C#Cc3nncs3)C[C@H]21   0.390

C9H16ClN3O (±0.01 eV):

isomer                              ΔH relative to the lowest isomer listed (eV)
COC[C@@H](C)c1[nH]nnc1[C@@H](C)CCl  0.029
COC[C@@H](C)c1[nH]nnc1[C@H](C)CCl   0.000